Bond lengths and angles (calculated, isolated molecules, atoms numbered as in the SMILES, hydrogens last)

CS(=O)(=O)[C@H](O)[C@H](O)CC(F)F

bond,length (Å)
C1-S2,1.761
S2=O3,1.443
S2=O4,1.437
S2-C5,1.816
C5-O6,1.393
C5-C7,1.538
C7-O8,1.416
C7-C9,1.524
C9-C10,1.507
C10-F11,1.367
C10-F12,1.356

angle,value (degrees)
C1-S2-O3,108.3
C1-S2-O4,108.8
C1-S2-C5,104.1
O3-S2-O4,119.2
O3-S2-C5,107.3
O4-S2-C5,108.1
S2-C5-O6,109.4
S2-C5-C7,110.4
O6-C5-C7,110.0
C5-C7-O8,108.5
C5-C7-C9,116.7
O8-C7-C9,111.5
C7-C9-C10,113.7
C9-C10-F11,109.7

CS(=O)(=O)[C@H](O)[C@@H](O)CC(F)F

bond,length (Å)
C1-S2,1.761
S2=O3,1.444
S2=O4,1.434
S2-C5,1.812
C5-O6,1.392
C5-C7,1.534
C7-O8,1.420
C7-C9,1.516
C9-C10,1.505
C10-F11,1.359
C10-F12,1.362

angle,value (degrees)
C1-S2-O3,108.1
C1-S2-O4,109.4
C1-S2-C5,104.2
O3-S2-O4,119.5
O3-S2-C5,106.8
O4-S2-C5,107.7
S2-C5-O6,110.5
S2-C5-C7,107.0
O6-C5-C7,111.8
C5-C7-O8,108.6
C5-C7-C9,110.7
O8-C7-C9,107.1
C7-C9-C10,111.4
C9-C10-F11,109.4